Bonds broken and formed (calculated, isolated molecules, 298.15 K, bond dissociation enthalpies in kJ/mol, ±2 kJ/mol)

COc1nnc(C)[nH]1 + CCl (chloromethane) → C (methane) + COc1nnc(CCl)[nH]1: ΔH -7 kJ/mol
  broken: H-C in COc1nnc(C)[nH]1 380, C-Cl in CCl (chloromethane) 350
  formed: H-C in C (methane) 438, C-Cl in COc1nnc(CCl)[nH]1 299